# Isomers, calculated (isolated molecules, 298.15 K, ±1 kJ/mol)

## C7H15ClN2

| isomer | relative enthalpy (kJ/mol) |
| --- | --- |
| CN[C@H](N)[C@@H]1CCC[C@H]1Cl | 4.0 |
| CN[C@H](N)[C@H]1CCC[C@@H]1Cl | 2.8 |
| CN[C@H](N)[C@@H]1CCC[C@@H]1Cl | 2.6 |
| CN[C@H](N)[C@H]1CCC[C@H]1Cl | 0.0 |

## C12H16N2

| isomer | relative enthalpy (kJ/mol) |
| --- | --- |
| c1cc2c(cn1)NC[C@H]1CCCC[C@@H]21 | 3.0 |
| c1cc2c(cn1)NC[C@H]1CCCC[C@H]21 | 0.0 |

## C10H18N2O4

| isomer | relative enthalpy (kJ/mol) |
| --- | --- |
| C[C@H](/C=N/O)O[C@@H]1CC[C@H](NO)C[C@H]1C=O | 18.8 |
| C[C@H](/C=N/O)O[C@@H]1CC[C@@H](NO)C[C@@H]1C=O | 12.0 |
| C[C@H](/C=N/O)O[C@@H]1CC[C@@H](NO)C[C@H]1C=O | 11.4 |
| C[C@H](/C=N/O)O[C@@H]1CC[C@H](NO)C[C@@H]1C=O | 0.0 |